# Calculated tautomers (isolated molecules, 298.15 K, ±1 to 3 kJ/mol)

tautomer A,tautomer B,ΔH (A to B) (kJ/mol),ΔG (A to B) (kJ/mol)
C=CC(C=O)NC(=O)c1ccccc1,C=CC(=CO)NC(=O)c1ccccc1,-7,-2
C=CC(C=O)NC(=O)c1ccccc1,C=CC(C=O)N=C(O)c1ccccc1,55,58
C=CC(C=O)NC(=O)c1ccccc1,C=CC(=CO)N=C(O)c1ccccc1,43,47
CC(=O)Nc1ccc(CN)nn1,CC(=O)N=c1ccc(CN)n[nH]1,15,18
CC(=O)Nc1ccc(CN)nn1,C=C(O)Nc1ccc(CN)nn1,91,95
CC(=O)Nc1ccc(CN)nn1,C=C(O)N=c1ccc(CN)n[nH]1,117,121
CC(=O)Nc1ccc(CN)nn1,CC(O)=Nc1ccc(CN)nn1,21,25
C#CC1CC(C(N)=O)CCC1=O,C#CC1CC(C(=N)O)CCC1=O,55,58
C#CC1CC(C(N)=O)CCC1=O,C#CC1=C(O)CCC(C(=N)O)C1,52,56
C#CC1CC(C(N)=O)CCC1=O,C#CC1CC(=C(N)O)CCC1=O,98,100
C#CC1CC(C(N)=O)CCC1=O,C#CC1=C(O)CCC(=C(N)O)C1,103,105
CCCC(=O)Nc1cccc(C(=O)OC)c1,CCC=C(O)Nc1cccc(C(=O)OC)c1,101,101
CCCC(=O)Nc1cccc(C(=O)OC)c1,CCCC(O)=Nc1cccc(C(=O)OC)c1,44,44
CC(=O)CNc1cccc(O)c1,CC(O)C=NC1=CC=CC(=O)C1,104,104
CC(=O)CNc1cccc(O)c1,CC(=O)CN=C1C=C(O)C=CC1,99,98
CC(=O)CNc1cccc(O)c1,C=C(O)CNc1cccc(O)c1,50,55
CC(=O)CNc1cccc(O)c1,CC(O)=CN=C1C=CCC(=O)C1,78,79
CC(C)(C)CC(=O)Nc1ccccc1,CC(C)(C)CC(O)=Nc1ccccc1,44,44
CC(C)(C)CC(=O)Nc1ccccc1,CC(C)(C)C=C(O)Nc1ccccc1,105,104
CC(=O)OC(=O)C=CC(O)c1ccc(Cl)cc1,C=C(O)OC(=O)C=CC(O)c1ccc(Cl)cc1,73,77
C#CCC(=N)c1ccc(C#N)cc1,C#CC=C(N)c1ccc(C#N)cc1,-18,-18
C=CCNC(=O)CN(C)C,C=CCNC(O)=CN(C)C,94,95
C=CCNC(=O)CN(C)C,C=CCN=C(O)CN(C)C,56,57
O=C(CF)c1cccc([N+](=O)[O-])c1,O=[N+]([O-])c1cccc(C(O)=CF)c1,30,32
CC(=O)OO,C=C(O)OO,119,119
C=CC(C)CC[N+](=O)[O-],C=CC(C)CC=[N+]([O-])O,50,48